**Bond dissociation enthalpy by substituent, calculated (isolated molecules, 298.15 K, ±0.02 eV)**

substituent,molecule,product,bond dissociation enthalpy (eV)
cyclopropyl,COC(=O)c1cccc(C2CC2)c1,COC(=O)c1[c]c(C2CC2)ccc1 + [H],4.907
phenyl,COC(=O)c1cccc(-c2ccccc2)c1,COC(=O)c1[c]c(-c2ccccc2)ccc1 + [H],4.922
mercapto,COC(=O)c1cccc(S)c1,COC(=O)c1[c]c(S)ccc1 + [H],4.938
carboxy,COC(=O)c1cccc(C(=O)O)c1,COC(=O)c1[c]c(C(=O)O)ccc1 + [H],4.983
chloro,COC(=O)c1cccc(Cl)c1,COC(=O)c1[c]c(Cl)ccc1 + [H],5.007

substituent,molecule,product,bond dissociation enthalpy (eV)
methylsulfonyl,CCC(C)S(C)(=O)=O,[CH2]C(CC)S(C)(=O)=O + [H],4.360
cyclopropyl,CCC(C)C1CC1,[CH2]C(CC)C1CC1 + [H],4.407
trifluoromethyl,CCC(C)C(F)(F)F,[CH2]C(CC)C(F)(F)F + [H],4.444
acetoxy,CCC(C)OC(C)=O,[CH2]C(CC)OC(C)=O + [H],4.462
fluoro,CCC(C)F,[CH2]C(F)CC + [H],4.471

substituent,molecule,product,bond dissociation enthalpy (eV)
aminomethyl,NCc1cc2cccc(Cl)c2[nH]1,NCc1cc2cc[c]c(Cl)c2[nH]1 + [H],4.972
tert-butyl,CC(C)(C)c1cc2cccc(Cl)c2[nH]1,CC(C)(C)c1cc2cc[c]c(Cl)c2[nH]1 + [H],4.973
acetyl,CC(=O)c1cc2cccc(Cl)c2[nH]1,CC(=O)c1cc2cc[c]c(Cl)c2[nH]1 + [H],4.974
isopropyl,CC(C)c1cc2cccc(Cl)c2[nH]1,CC(C)c1cc2cc[c]c(Cl)c2[nH]1 + [H],4.975
fluoro,Fc1cc2cccc(Cl)c2[nH]1,Fc1cc2cc[c]c(Cl)c2[nH]1 + [H],4.982